## Reaction enthalpies from bond strengths (computed, gas phase, 298.15 K, bond dissociation enthalpies in kcal/mol, from a machine-learned potential, ±0.5 kcal/mol)

COC(=O)C=CC=[N+]=[N-] + [H][H] → C=CC=[N+]=[N-] + COC=O: ΔH 2.6 kcal/mol
  broken: C-C in COC(=O)C=CC=[N+]=[N-] 110.3, H-H in [H][H] 104.1
  formed: C-H in C=CC=[N+]=[N-] 112.4, C-H in COC=O 99.4

COC(=O)C=CCC#N + Br → N#CCBr + C=CC(=O)OC: ΔH 12.2 kcal/mol
  broken: C-C in COC(=O)C=CCC#N 95.3, Br-H in Br 87.2
  formed: C-Br in N#CCBr 58.0, C-H in C=CC(=O)OC 112.3

COC(=O)C=CF + C → CCOC(=O)C=CF + [H][H]: ΔH 9.7 kcal/mol
  broken: C-H in COC(=O)C=CF 99.3, C-H in C 104.7
  formed: C-C in CCOC(=O)C=CF 90.2, H-H in [H][H] 104.1

COC(=O)C=CN + OO → NC=CO + COC(=O)O: ΔH -56.0 kcal/mol
  broken: C-C in COC(=O)C=CN 115.2, O-O in OO 50.1
  formed: C-O in NC=CO 109.4, C-O in COC(=O)O 111.9

COC(=O)C=CSC + Br → COC(=O)C=CBr + CS: ΔH 8.1 kcal/mol
  broken: C-S in COC(=O)C=CSC 88.0, Br-H in Br 87.2
  formed: C-Br in COC(=O)C=CBr 81.0, S-H in CS 86.1